## Computed electron affinities of radicals (gas phase, 298.15 K, from a machine-learned potential, ±0.5 kcal/mol)

| radical | anion | electron affinity (kcal/mol) |
| --- | --- | --- |
| [CH2]S(=O)(=O)C=CCOO | [CH2-]S(=O)(=O)C=CCOO | 59.9 |
| CS(=O)(=O)C=CCO[O] | CS(=O)(=O)C=CCO[O-] | 46.3 |
| COc1cnc([NH])nn1 | COc1cnc([NH-])nn1 | 54.8 |
| [CH2]C(=O)NCSCF | [CH2-]C(=O)NCSCF | 46.5 |
| CC(=O)[N]CSCF | CC(=O)[N-]CSCF | 72.6 |